Computed reaction enthalpies from bond strengths (isolated molecules, 298.15 K, bond dissociation enthalpies in kJ/mol, ±3 kJ/mol)

CCC(=O)Nc1cccc(N(C)C)c1 + CCl → CCCC(=O)Nc1cccc(N(C)C)c1 + Cl
Broken: C-H in CCC(=O)Nc1cccc(N(C)C)c1 423.2, C-Cl in CCl 349.7
Formed: C-C in CCCC(=O)Nc1cccc(N(C)C)c1 374.1, H-Cl in Cl 431.1
ΔH = 772.9 - 805.2 = -32.3 kJ/mol